## Computed reaction energies (gas phase, 298.15 K, ±2 kJ/mol)

| reaction | reaction enthalpy (kJ/mol) | ΔG (kJ/mol) |
| --- | --- | --- |
| CSCNCS = CSC=NCS + hydrogen, [H][H] | 81.8 | 44.7 |
| CS(=O)C=NCS + water, O = CSC=NCS + hydrogen peroxide, OO | 179.5 | 175.2 |
| CC=NCSC + formamide, NC=O = CSCN=CC(N)=O + methane, C | -34.9 | -23.2 |
| C=NCSC + acetamide, CC(N)=O = CSCN=CC(N)=O + methane, C | -36.1 | -21.5 |
| CSC(Cl)N=CS(C)(=O)=O + hydrogen chloride, Cl = CSCN=CS(C)(=O)=O + chlorine, ClCl | 119.0 | 115.8 |
| CSCNCS(C)(=O)=O = CSCN=CS(C)(=O)=O + hydrogen, [H][H] | 116.8 | 79.6 |